Calculated bond dissociation enthalpy by substituent (isolated molecules, 298.15 K, from a machine-learned potential, ±0.6 kcal/mol)

substituent: molecule, product, bond dissociation enthalpy (kcal/mol)
carbamoyl: Cc1ccc(CC(=O)NCC(N)=O)cc1, Cc1ccc(CC(=O)N[CH]C(N)=O)cc1 + [H], 85.6
hydroxymethyl: Cc1ccc(CC(=O)NCCO)cc1, Cc1ccc(CC(=O)N[CH]CO)cc1 + [H], 93.9
methoxy: COCNC(=O)Cc1ccc(C)cc1, CO[CH]NC(=O)Cc1ccc(C)cc1 + [H], 94.6
cyanomethyl: Cc1ccc(CC(=O)NCCC#N)cc1, Cc1ccc(CC(=O)N[CH]CC#N)cc1 + [H], 97.1
acetoxy: CC(=O)OCNC(=O)Cc1ccc(C)cc1, CC(=O)O[CH]NC(=O)Cc1ccc(C)cc1 + [H], 98.8

aminomethyl: CC(=O)NCCCCCN, [CH2]NC(C)=O + [CH2]CCCN, 83.4
trifluoromethyl: CC(=O)NCCCCC(F)(F)F, [CH2]NC(C)=O + [CH2]CCC(F)(F)F, 84.0
nitro: CC(=O)NCCCC[N+](=O)[O-], [CH2]NC(C)=O + [CH2]CC[N+](=O)[O-], 84.9
bromo: CC(=O)NCCCCBr, [CH2]NC(C)=O + [CH2]CCBr, 84.9
methylsulfonyl: CC(=O)NCCCCS(C)(=O)=O, [CH2]NC(C)=O + [CH2]CCS(C)(=O)=O, 85.6

mercapto: CC(=O)Nc1cccc(NCS)c1, CC(=O)Nc1cc[c]c(NCS)c1 + [H], 112.9
cyano: CC(=O)Nc1cccc(NCC#N)c1, CC(=O)Nc1cc[c]c(NCC#N)c1 + [H], 113.3
ethyl: CCCNc1cccc(NC(C)=O)c1, CCCNc1[c]ccc(NC(C)=O)c1 + [H], 113.3
carbamoyl: CC(=O)Nc1cccc(NCC(N)=O)c1, CC(=O)Nc1cc[c]c(NCC(N)=O)c1 + [H], 114.1
methoxycarbonyl: COC(=O)CNc1cccc(NC(C)=O)c1, COC(=O)CNc1[c]ccc(NC(C)=O)c1 + [H], 114.2